# Bonds broken and formed, calculated (gas phase, 298.15 K, bond dissociation enthalpies in kcal/mol, machine-learned potential, ±0.6 kcal/mol)

CC(=O)Oc1cncc(C(=O)O)c1 + BrBr → O=C(O)Br + CC(=O)Oc1cncc(Br)c1; broken C-C in CC(=O)Oc1cncc(C(=O)O)c1 106.2, Br-Br in BrBr 46.0; formed C-Br in O=C(O)Br 68.8, C-Br in CC(=O)Oc1cncc(Br)c1 81.3; ΔH 152.2 - 150.1 = 2.1 kcal/mol

CC(=O)Oc1cncc(C2CC2)c1 + Cl → CCl + O=COc1cncc(C2CC2)c1; broken C-C in CC(=O)Oc1cncc(C2CC2)c1 94.1, Cl-H in Cl 103.0; formed C-Cl in CCl 83.6, C-H in O=COc1cncc(C2CC2)c1 98.5; ΔH 197.1 - 182.1 = 15.0 kcal/mol

CC(=O)Oc1cncc(CN)c1 + Cl → NCCl + CC(=O)Oc1cccnc1; broken C-C in CC(=O)Oc1cncc(CN)c1 96.2, Cl-H in Cl 103.0; formed C-Cl in NCCl 81.9, C-H in CC(=O)Oc1cccnc1 113.2; ΔH 199.2 - 195.1 = 4.1 kcal/mol

CC(=O)Oc1cncc(Cl)c1 + Cl → CCl + O=COc1cncc(Cl)c1; broken C-C in CC(=O)Oc1cncc(Cl)c1 94.5, Cl-H in Cl 103.0; formed C-Cl in CCl 83.6, C-H in O=COc1cncc(Cl)c1 98.3; ΔH 197.5 - 181.9 = 15.6 kcal/mol